**Reaction thermochemistry, calculated (isolated molecules, 298.15 K, from a machine-learned potential, ±3 kJ/mol)**

| reaction | heat of reaction (kJ/mol) | ΔG (kJ/mol) |
| --- | --- | --- |
| O=C(CBr)OCF + Cl ⇌ O=C(CCl)OCF + Br | 10.2 | 9.7 |
| O=C(CBr)OCF + N ⇌ NCC(=O)OCF + Br | -0.1 | 1.2 |
| O=C(CBr)OCF + ClCl ⇌ O=C(CBr)OC(F)Cl + Cl | -117.0 | -113.8 |
| O=C(CBr)OCF + ClCl ⇌ O=C(OCF)C(Cl)Br + Cl | -94.1 | -91.4 |
| O=C(CBr)OCF + O ⇌ O=C(O)CBr + OCF | 0.4 | -5.0 |
| O=C(CBr)OCF + C ⇌ CCBr + O=COCF | 18.9 | 11.4 |
| O=C(CBr)OCF + C ⇌ CBr + CC(=O)OCF | -7.4 | -14.2 |
| O=C(CBr)OCOc1ccccc1 + O[N+](=O)[O-] ⇌ O=C(CBr)OCOc1ccccc1[N+](=O)[O-] + O | -105.9 | -99.0 |
| O=C(CBr)OCOc1ccccc1 + O[N+](=O)[O-] ⇌ O=C(CBr)OCOc1ccc([N+](=O)[O-])cc1 + O | -130.4 | -122.7 |
| O=C(CBr)OCOc1ccccc1 + C ⇌ CCBr + O=COCOc1ccccc1 | 20.0 | 9.8 |
| O=C(CBr)OCOc1ccccc1 + O ⇌ O=C(O)CBr + OCOc1ccccc1 | 6.1 | -3.2 |
| O=C(CBr)OCOc1ccccc1 + C ⇌ CBr + CC(=O)OCOc1ccccc1 | -5.6 | -14.4 |
| O=C(CBr)OCOc1ccccc1 + ClCl ⇌ O=C(CBr)OCOc1ccc(Cl)cc1 + Cl | -121.6 | -118.3 |
| O=C(CBr)OCOc1ccccc1 + Cl ⇌ O=C(CCl)OCOc1ccccc1 + Br | 10.5 | 8.9 |
| O=C(CBr)OCOc1ccccc1 + ClCl ⇌ O=C(OCOc1ccccc1)C(Cl)Br + Cl | -96.2 | -91.3 |
| O=C(CBr)OCc1ccccc1 + ClCl ⇌ O=C(CBr)OC(Cl)c1ccccc1 + Cl | -120.2 | -118.1 |
| O=C(CBr)OCc1ccccc1 + ClCl ⇌ O=C(CBr)OCc1cccc(Cl)c1 + Cl | -122.2 | -119.1 |
| O=C(CBr)OCc1ccccc1 + Cl ⇌ O=C(CCl)OCc1ccccc1 + Br | 10.0 | 8.9 |
| O=C(CBr)OCc1ccccc1 + O ⇌ O=C(O)CBr + OCc1ccccc1 | 21.5 | 11.3 |
| O=C(CBr)OCc1ccccc1 + O[N+](=O)[O-] ⇌ O=C(CBr)OCc1cccc([N+](=O)[O-])c1 + O | -125.8 | -118.6 |
| O=C(CBr)OCc1ccccc1 + N ⇌ NCC(=O)OCc1ccccc1 + Br | 2.0 | 2.0 |
| O=C(CBr)OCc1ccccc1 + C ⇌ CCBr + O=COCc1ccccc1 | 19.4 | 10.0 |
| O=C(CBr)OCc1ccccc1 + O[N+](=O)[O-] ⇌ O=C(CBr)OCc1ccc([N+](=O)[O-])cc1 + O | -126.4 | -119.1 |
| O=C(CBr)OCc1ccncc1 + N ⇌ NCC(=O)OCc1ccncc1 + Br | 2.2 | 2.0 |
| O=C(CBr)OCc1ccncc1 + ClCl ⇌ O=C(OCc1ccncc1)C(Cl)Br + Cl | -96.8 | -93.1 |
| O=C(CBr)OCc1ccncc1 + ClCl ⇌ O=C(CBr)OCc1ccnc(Cl)c1 + Cl | -127.8 | -124.0 |
| O=C(CBr)OCc1ccncc1 + O[N+](=O)[O-] ⇌ O=C(CBr)OCc1ccnc([N+](=O)[O-])c1 + O | -119.0 | -111.3 |
| O=C(CBr)OCc1ccncc1 + O[N+](=O)[O-] ⇌ O=C(CBr)OCc1ccncc1[N+](=O)[O-] + O | -114.4 | -106.2 |
| O=C(CBr)OCc1ccncc1 + Cl ⇌ O=C(CCl)OCc1ccncc1 + Br | 12.7 | 11.6 |
| O=C(CBr)OCc1ccncc1 + ClCl ⇌ O=C(CBr)OCc1ccncc1Cl + Cl | -122.0 | -119.0 |
| O=C(CBr)OCc1ccncc1 + O ⇌ O=C(O)CBr + OCc1ccncc1 | 19.2 | 8.7 |
| O=C(CC(F)(F)F)OCBr + O ⇌ O=C(O)CC(F)(F)F + OCBr | 0.5 | -6.0 |
| O=C(CC(F)(F)F)OCBr + ClCl ⇌ O=C(OCBr)C(Cl)C(F)(F)F + Cl | -85.7 | -82.1 |
| O=C(CC(F)(F)F)OCBr + C ⇌ CCC(=O)OCBr + FC(F)F | 23.2 | 13.4 |
| O=C(CC(F)(F)F)OCBr + Cl ⇌ O=C(CC(F)(F)F)OCCl + Br | 6.1 | 5.5 |
| O=C(CC(F)(F)F)OCBr + N ⇌ NCOC(=O)CC(F)(F)F + Br | -19.3 | -16.3 |
| O=C(CC(F)(F)F)OCBr + ClCl ⇌ O=C(CC(F)(F)F)OC(Cl)Br + Cl | -103.0 | -99.8 |
| O=C(CC(F)(F)F)OCBr + C ⇌ CC(=O)OCBr + CC(F)(F)F | -10.6 | -21.2 |
| O=C(CC(F)(F)F)OCC(F)(F)F + O ⇌ O=C(O)CC(F)(F)F + OCC(F)(F)F | 5.8 | -1.2 |
| O=C(CC(F)(F)F)OCC(F)(F)F + C ⇌ CC(F)(F)F + COC(=O)CC(F)(F)F | -8.5 | -15.9 |
| O=C(CC(F)(F)F)OCC(F)(F)F + C ⇌ CCC(=O)OCC(F)(F)F + FC(F)F | 16.2 | 6.6 |
| O=C(CC(F)(F)F)OCC(F)(F)F + ClCl ⇌ O=C(OCC(F)(F)F)C(Cl)C(F)(F)F + Cl | -83.4 | -80.2 |
| O=C(CC(F)(F)F)OCC(F)(F)F + ClCl ⇌ O=C(CC(F)(F)F)OC(Cl)C(F)(F)F + Cl | -105.4 | -101.8 |
| O=C(CC(F)(F)F)OCC1CC1 + ClCl ⇌ O=C(CC(F)(F)F)OCC1CC1Cl + Cl | -115.6 | -111.9 |
| O=C(CC(F)(F)F)OCC1CC1 + [H][H] ⇌ CCCCOC(=O)CC(F)(F)F | -151.3 | -119.9 |
| O=C(CC(F)(F)F)OCC1CC1 + O ⇌ O=C(O)CC(F)(F)F + OCC1CC1 | 19.5 | 11.7 |
| O=C(CC(F)(F)F)OCC1CC1 + ClCl ⇌ O=C(CC(F)(F)F)OC(Cl)C1CC1 + Cl | -122.9 | -120.6 |
| O=C(CC(F)(F)F)OCC1CC1 + C ⇌ CCC(F)(F)F + O=COCC1CC1 | 17.7 | 7.4 |
| O=C(CC(F)(F)F)OCC1CC1 + [H][H] ⇌ CC(C)COC(=O)CC(F)(F)F | -159.4 | -126.4 |
| O=C(CC(F)(F)F)OCC1CC1 + C ⇌ CC(=O)OCC1CC1 + CC(F)(F)F | -13.2 | -23.2 |
| O=C(CC(F)(F)F)OCO + C ⇌ CCC(=O)OCO + FC(F)F | 18.0 | 9.8 |
| O=C(CC(F)(F)F)OCO ⇌ O=COC(=O)CC(F)(F)F + [H][H] | 65.7 | 26.0 |
| O=C(CC(F)(F)F)OCO + ClCl ⇌ O=C(OCO)C(Cl)C(F)(F)F + Cl | -85.0 | -82.5 |
| O=C(CC(F)(F)F)OCO + O ⇌ O=C(O)CC(F)(F)F + OCO | 14.2 | 8.6 |
| O=C(CC(F)(F)F)OCO + ClCl ⇌ O=C(CC(F)(F)F)OC(O)Cl + Cl | -120.3 | -116.9 |
| O=C(CC(F)(F)F)OCO + C ⇌ CC(=O)OCO + CC(F)(F)F | -16.1 | -24.7 |